Calculated conformers (isolated molecules, atoms numbered as in the SMILES, hydrogens last, from a machine-learned potential, ±0.004 eV):

**N#C[C@@H]1CN[C@H](O)C[C@H]1Sc1nnno1**

| conformer | shape | energy above the lowest (eV) |
| --- | --- | --- |
| 1 | N5-C6-O7-H21 -56°; C8-C9-S10-C11 -79°; C9-S10-C11-N12 -2°; C2 on C3 axial; O7 on C6 equatorial; S10 on C9 axial | 0.000 |
| 2 | N5-C6-O7-H21 -55°; C8-C9-S10-C11 -76°; C9-S10-C11-N12 176°; C2 on C3 axial; O7 on C6 equatorial; S10 on C9 axial | 0.075 |
| 3 | N5-C6-O7-H21 162°; C8-C9-S10-C11 -162°; C9-S10-C11-N12 -3°; C2 on C3 axial; O7 on C6 equatorial; S10 on C9 axial | 0.084 |
| 4 | N5-C6-O7-H21 165°; C8-C9-S10-C11 -79°; C9-S10-C11-N12 0°; C2 on C3 axial; O7 on C6 equatorial; S10 on C9 axial | 0.127 |
| 5 | N5-C6-O7-H21 -39°; C8-C9-S10-C11 -75°; C9-S10-C11-N12 -1° | 0.176 |

**N#C[C@@H]1CN[C@@]2(S[C@@]34C[C@@H]3COCN4)C[C@@H]2C1**

| conformer | shape | energy above the lowest (eV) |
| --- | --- | --- |
| 1 | N5-C6-S7-C8 90°; C6-S7-C8-C9 97° | 0.000 |
| 2 | N5-C6-S7-C8 86°; C6-S7-C8-C9 91° | 0.206 |
| 3 | N5-C6-S7-C8 53°; C6-S7-C8-C9 -166° | 0.299 |

**N#C[C@@H]1CN[C@@H]2[C@@H]1CCC[C@@]2(C#N)CCO**

| conformer | shape | energy above the lowest (eV) |
| --- | --- | --- |
| 1 | C10-C11-C14-C15 -157°; C11-C14-C15-O16 -71°; C14-C15-O16-H33 59°; N5 on C6 equatorial; C3 on C7 equatorial; C12 on C11 axial; C14 on C11 equatorial; hydrogen bond O16-H···N5 1.97 Å | 0.000 |
| 2 | C10-C11-C14-C15 69°; C11-C14-C15-O16 78°; C14-C15-O16-H33 -178°; N5 on C6 equatorial; C3 on C7 equatorial; C12 on C11 axial; C14 on C11 equatorial; hydrogen bond N5-H···O16 2.28 Å | 0.037 |
| 3 | C10-C11-C14-C15 -47°; C11-C14-C15-O16 -50°; C14-C15-O16-H33 -57°; N5 on C6 equatorial; C3 on C7 equatorial; C12 on C11 axial; C14 on C11 equatorial | 0.094 |
| 4 | C10-C11-C14-C15 172°; C11-C14-C15-O16 49°; C14-C15-O16-H33 58°; N5 on C6 equatorial; C3 on C7 equatorial; C12 on C11 axial; C14 on C11 equatorial; hydrogen bond N5-H···O16 2.26 Å | 0.110 |
| 5 | C10-C11-C14-C15 -46°; C11-C14-C15-O16 -57°; C14-C15-O16-H33 -176°; N5 on C6 equatorial; C3 on C7 equatorial; C12 on C11 axial; C14 on C11 equatorial | 0.138 |